Reaction enthalpies from bond strengths, computed (isolated molecules, 298.15 K, bond dissociation enthalpies in kcal/mol, machine-learned potential, ±0.4 kcal/mol)

COC(O)Cl + Cl → OC(Cl)OCCl + [H][H]
Broken: C-H in COC(O)Cl 98.9, Cl-H in Cl 103.0
Formed: C-Cl in OC(Cl)OCCl 83.6, H-H in [H][H] 104.1
ΔH = 201.9 - 187.7 = 14.2 kcal/mol